Calculated positions (bohr), relaxed molecules. Atoms in no particular order

26
C10H12BFO2
C 3.097 2.819 5.454
C -0.038 3.432 2.284
C 1.398 -0.131 -3.717
H 3.392 0.220 -3.349
H -0.264 -3.655 -5.334
C -1.382 -2.269 -1.509
O -4.977 -2.774 -4.635
H -5.499 -1.750 1.227
H 0.376 5.792 5.601
C 4.058 0.747 4.179
B -4.261 -2.394 -2.193
C 0.562 -2.923 -3.602
H 0.877 0.823 -5.462
C -0.372 0.541 -1.475
H 5.653 -0.266 4.949
F 4.186 3.525 7.640
H -1.003 -3.211 0.288
C 1.066 4.184 4.552
H -1.810 1.932 -1.976
H -1.628 4.489 1.550
C 2.925 0.028 1.925
H 3.662 -1.595 0.919
O -6.135 -1.994 -0.451
H 2.042 -4.210 -2.979
C 0.863 1.355 0.937
H -6.781 -2.715 -4.821

Bonds of each atom but hydrogen, with their lengths:
C1: C10 2.616, F16 2.542, C18 2.608
C2: C18 2.632, H20 2.046, C25 2.634
C3: H4 2.058, C12 2.917, H13 2.056, C14 2.934
C6: B11 2.962, C12 2.930, C14 2.986, H17 2.064
O7: B11 2.573, H26 1.815
C10: C1 2.616, H15 2.040, C21 2.623
B11: C6 2.962, O7 2.573, O23 2.590
C12: C3 2.917, H5 2.054, C6 2.930, H24 2.058
C14: C3 2.934, C6 2.986, H19 2.062, C25 2.829
F16: C1 2.542
C18: C1 2.608, C2 2.632, H9 2.040
C21: C10 2.623, H22 2.047, C25 2.644
O23: H8 1.811, B11 2.590
C25: C2 2.634, C14 2.829, C21 2.644

Aromatic bonds: C1:C10, C1:C18, C2:C18, C2:C25, C10:C21, C21:C25

SMILES: OB(O)[C@H]1CC[C@@H]1c1ccc(F)cc1

Atoms in the order of the SMILES: O23, B11, O7, C6, C12, C3, C14, C25, C21, C10, C1, F16, C18, C2


25
C7H12O5S
C -1.971 -3.350 -0.283
C 1.717 -1.533 2.296
H 2.719 -3.183 3.018
H 5.894 -0.274 -1.263
H -5.478 1.013 -3.442
C -3.787 -2.547 -2.322
H -5.073 4.772 -0.786
C 0.619 -2.081 -0.281
H 7.757 1.763 0.707
O -3.577 1.241 -0.030
O 4.524 1.407 4.983
H -3.236 4.452 2.014
H -3.217 -3.397 -4.111
O 1.708 -1.713 -2.257
O -2.401 -4.940 1.298
H 0.220 -1.075 3.633
O 2.603 3.161 1.080
S 3.799 1.116 2.391
C -3.389 3.910 0.043
H -1.705 4.550 -0.960
C 6.474 0.158 0.656
H -2.131 0.960 -3.633
H 7.326 -1.462 1.586
H -5.642 -3.265 -1.801
C -3.758 0.318 -2.530

Bonds of each atom but hydrogen, with their lengths:
C1: C6 2.846, C8 2.884, O15 2.283
C2: H3 2.061, C8 2.854, H16 2.059, S18 3.371
C6: C1 2.846, H13 2.061, H24 2.056, C25 2.873
C8: C1 2.884, C2 2.854, O14 2.286
O10: C19 2.677, C25 2.671
O11: S18 2.707
O14: C8 2.286
O15: C1 2.283
O17: S18 2.708
S18: C2 3.371, O11 2.707, O17 2.708, C21 3.329
C19: H7 2.065, O10 2.677, H12 2.050, H20 2.062
C21: H4 2.051, H9 2.055, S18 3.329, H23 2.053
C25: H5 2.067, C6 2.873, O10 2.671, H22 2.068

Double bonds: C1=O15, C8=O14, O11=S18, O17=S18

SMILES: COCCC(=O)C(=O)CS(C)(=O)=O

Atoms in the order of the SMILES: C19, O10, C25, C6, C1, O15, C8, O14, C2, S18, C21, O11, O17